**Computed vibrations of C=C[C@H](N/C=C/C(=O)O)c1ccc(C)cc1, C13H15NO2 (isolated molecules, harmonic)**

Frequencies (harmonic, cm-1): 24, 30, 36, 52, 62, 74, 109, 153, 182, 185, 223, 260, 306, 356, 372, 376, 408, 411, 453, 477, 526, 576, 593, 620, 649, 677, 706, 730, 757, 789, 826, 828, 852, 857, 952, 957, 965, 987, 999, 1008, 1011, 1016, 1039, 1065, 1066, 1130, 1140, 1166, 1197, 1211, 1243, 1256, 1293, 1296, 1312, 1317, 1332, 1338, 1369, 1418, 1426, 1443, 1460, 1497, 1502, 1523, 1553, 1626, 1664, 1684, 1693, 1778, 2996, 3039, 3106, 3128, 3145, 3155, 3163, 3172, 3181, 3187, 3193, 3230, 3241, 3643, 3782
Zero-point energy: 6.933 eV
Entropy at 298.15 K (vibrations below 60 cm^-1 counted as 60): 542.2 J/(mol K)
Rotational constants (GHz): 0.570, 0.358, 0.251